Calculated bond strengths (gas phase, 298.15 K, from a machine-learned potential, ±0.02 eV)

CSCC(=O)N(C)CNC(C)=O

bond: radicals formed; bond dissociation enthalpy (eV)
- C-S: C[S] + [CH2]C(=O)N(C)CNC(C)=O; 3.008
- C-S: methyl radical ([CH3]) + CC(=O)NCN(C)C(=O)C[S]; 3.252
- C-C: [CH2]SC + CC(=O)NCN(C)[C]=O; 3.436
- C-H: CS[CH]C(=O)N(C)CNC(C)=O + hydrogen atom ([H]); 3.758
- C-N: C[N]C(=O)CSC + [CH2]NC(C)=O; 3.785
- C-C: CSCC(=O)N(C)CN[C]=O + methyl radical ([CH3]); 3.851
- C-N: CSCC(=O)[N]CNC(C)=O + methyl radical ([CH3]); 3.952
- C-N: [CH2]N(C)C(=O)CSC + CC([NH])=O; 4.017
- C-H: CSCC(=O)N(C)[CH]NC(C)=O + hydrogen atom ([H]); 4.036
- C-N: CSC[C]=O + C[N]CNC(C)=O; 4.061
- C-H: [CH2]N(CNC(C)=O)C(=O)CSC + hydrogen atom ([H]); 4.078
- C-H: [CH2]SCC(=O)N(C)CNC(C)=O + hydrogen atom ([H]); 4.112
- C-H: [CH2]C(=O)NCN(C)C(=O)CSC + hydrogen atom ([H]); 4.259
- C-N: CSCC(=O)N(C)C[NH] + acetyl radical (C[C]=O); 4.287
- N-H: CSCC(=O)N(C)C[N]C(C)=O + hydrogen atom ([H]); 4.769

CSCC(=O)N(C)CS

- C-S: [CH2]N(C)C(=O)CSC + sulfanyl radical ([SH]); 3.003
- C-S: C[S] + [CH2]C(=O)N(C)CS; 3.037
- C-S: methyl radical ([CH3]) + CN(CS)C(=O)C[S]; 3.275
- C-C: [CH2]SC + CN([C]=O)CS; 3.439
- C-N: C[N]C(=O)CSC + [CH2]S; 3.684
- S-H: CSCC(=O)N(C)C[S] + hydrogen atom ([H]); 3.828
- C-H: CS[CH]C(=O)N(C)CS + hydrogen atom ([H]); 3.892
- C-N: CSCC(=O)[N]CS + methyl radical ([CH3]); 3.893
- C-N: CSC[C]=O + C[N]CS; 4.009
- C-H: CSCC(=O)N(C)[CH]S + hydrogen atom ([H]); 4.053
- C-H: [CH2]N(CS)C(=O)CSC + hydrogen atom ([H]); 4.074
- C-H: [CH2]SCC(=O)N(C)CS + hydrogen atom ([H]); 4.103